## Conformers of CSc1nc(C(C)=O)c[nH]1, calculated (isolated molecules, atoms numbered as in the SMILES, hydrogens last, ±0.1 kcal/mol)

conformer	shape	energy above the lowest (kcal/mol)
1	C1-S2-C3-N4 1°; N4-C5-C6-C7 0°	0.00
2	C1-S2-C3-N4 0°; N4-C5-C6-C7 179°	3.35